Conformers (computed, gas phase, atoms numbered as in the SMILES, hydrogens last, ±0.4 kJ/mol)

CS[C@@H]1CCC=C[C@H]1N(C)C:

| conformer | shape | energy above the lowest (kJ/mol) |
| --- | --- | --- |
| 1 | C1-S2-C3-C4 -153°; C7-C8-N9-C10 -76° | 0.00 |
| 2 | C1-S2-C3-C4 -70°; C7-C8-N9-C10 76° | 3.62 |
| 3 | C1-S2-C3-C4 -54°; C7-C8-N9-C10 57° | 3.79 |
| 4 | C1-S2-C3-C4 82°; C7-C8-N9-C10 -67° | 5.53 |

CS[C@@H]1CCC=C[C@H]1NC(C)=O:

| conformer | shape | energy above the lowest (kJ/mol) |
| --- | --- | --- |
| 1 | C1-S2-C3-C4 -156°; C7-C8-N9-C10 -154°; C8-N9-C10-C11 178° | 0.00 |
| 2 | C1-S2-C3-C4 65°; C7-C8-N9-C10 -133°; C8-N9-C10-C11 -171° | 0.92 |
| 3 | C1-S2-C3-C4 -80°; C7-C8-N9-C10 -161°; C8-N9-C10-C11 -180° | 5.99 |
| 4 | C1-S2-C3-C4 69°; C7-C8-N9-C10 -75°; C8-N9-C10-C11 -173° | 6.31 |
| 5 | C1-S2-C3-C4 -72°; C7-C8-N9-C10 -73°; C8-N9-C10-C11 -173° | 7.72 |

CS[C@@H]1CCC=C[C@@H]1S(C)(=O)=O:

| conformer | shape | energy above the lowest (kJ/mol) |
| --- | --- | --- |
| 1 | C1-S2-C3-C4 -127°; C7-C8-S9-C10 -48° | 0.00 |
| 2 | C1-S2-C3-C4 36°; C7-C8-S9-C10 155° | 6.14 |
| 3 | C1-S2-C3-C4 -170°; C7-C8-S9-C10 -82° | 7.69 |
| 4 | C1-S2-C3-C4 -73°; C7-C8-S9-C10 164° | 9.05 |

CS[C@@H]1CCC=C[C@H]1[S@](C)=O:

| conformer | shape | energy above the lowest (kJ/mol) |
| --- | --- | --- |
| 1 | C1-S2-C3-C4 -159°; C7-C8-S9-C10 -62° | 0.00 |
| 2 | C1-S2-C3-C4 -77°; C7-C8-S9-C10 -68° | 0.92 |
| 3 | C1-S2-C3-C4 -63°; C7-C8-S9-C10 -158° | 6.35 |
| 4 | C1-S2-C3-C4 -68°; C7-C8-S9-C10 68° | 7.69 |

CS[C@@H]1CCC=C[C@@H]1[Si](C)(C)C:

| conformer | shape | energy above the lowest (kJ/mol) |
| --- | --- | --- |
| 1 | C1-S2-C3-C4 -169°; C7-C8-Si9-C10 -82° | 0.00 |
| 2 | C1-S2-C3-C4 -69°; C7-C8-Si9-C10 40° | 2.66 |
| 3 | C1-S2-C3-C4 -70°; C7-C8-Si9-C10 71° | 2.97 |

CS[C@@H]1CCC=C[C@H]1[Si](C)(C)C:

| conformer | shape | energy above the lowest (kJ/mol) |
| --- | --- | --- |
| 1 | C1-S2-C3-C4 -65°; C7-C8-Si9-C10 -173° | 0.00 |
| 2 | C1-S2-C3-C4 -163°; C7-C8-Si9-C10 -171° | 1.36 |
| 3 | C1-S2-C3-C4 -71°; C7-C8-Si9-C10 -56° | 3.27 |
| 4 | C1-S2-C3-C4 57°; C7-C8-Si9-C10 65° | 5.53 |
| 5 | C1-S2-C3-C4 89°; C7-C8-Si9-C10 -53° | 5.74 |